Electron affinities of radicals, calculated (gas phase, 298.15 K, ±0.03 eV):

radical,anion,electron affinity (eV)
FC(F)(F)C1[N]CC1CSC1CCCc2nonc2C1,FC(F)(F)C1[N-]CC1CSC1CCCc2nonc2C1,1.664